Heats of reaction, calculated (gas phase, 298.15 K, machine-learned potential, ±0.5 kcal/mol)

reaction	type	heat of reaction (kcal/mol)	ΔG (kcal/mol)
C#CC(C)=N + hydrogen, [H][H] → C#CC(C)N	hydrogenation of the C=N bond	-20.1	-11.4
C#CC(C)=N + chlorine, ClCl → C#CC(=N)CCl + hydrogen chloride, Cl	chlorination of a saturated carbon	-25.0	-24.4
C#CC(C)=N + hydrogen, [H][H] → C=CC(C)=N	hydrogenation of the C#C bond to C=C	-43.3	-34.0
C#CC(C)=N + methane, C → C#CC=N + ethane, CC	exchange of groups with methane	9.0	8.3
C#CCC(=O)NCOC + chlorine, ClCl → C#CCC(=O)NCOCCl + hydrogen chloride, Cl	chlorination of a saturated carbon	-31.1	-30.3
C#CCC(=O)NCOC + chlorine, ClCl → C#CC(Cl)C(=O)NCOC + hydrogen chloride, Cl	chlorination of a saturated carbon	-22.6	-21.8
C#CCC(=O)NCOC + hydrogen, [H][H] → C=CCC(=O)NCOC	hydrogenation of the C#C bond to C=C	-40.0	-31.2
C#CCC(=O)NCOC + methane, C → propyne, C#CC + COCNC(C)=O	exchange of groups with methane	2.0	0.1